Proton affinities (calculated, isolated molecules, 298.15 K, ±2 kJ/mol):

O=CN1CCN(C2CC2)CC1

ion formed	atom	proton affinity (kJ/mol)
O=CN1CC[NH+](C2CC2)CC1	N	928
[OH+]=CN1CCN(C2CC2)CC1	O	903

O=CN1CCN(C=O)CC1

ion formed	atom	proton affinity (kJ/mol)
O=CN1CCN(C=[OH+])CC1	O	871

O=CN1CCN(CO)CC1

ion formed	atom	proton affinity (kJ/mol)
O=CN1CC[NH+](CO)CC1	N	916
OCN1CCN(C=[OH+])CC1	O	903